# Effects of one substituent, computed (isolated molecules, 298.15 K, ±2 kJ/mol)

## Bond dissociation enthalpy

substituent: molecule; product; bond dissociation enthalpy (kJ/mol)
methylthio: CSCC(=O)Nc1cccc(CN)c1; [CH2]SC + NCc1cccc(N[C]=O)c1; 340
vinyl: C=CCC(=O)Nc1cccc(CN)c1; [CH2]C=C + NCc1cccc(N[C]=O)c1; 306
carboxy: NCc1cccc(NC(=O)CC(=O)O)c1; NCc1cccc(N[C]=O)c1 + [CH2]C(=O)O; 350
acetyl: CC(=O)CC(=O)Nc1cccc(CN)c1; [CH2]C(C)=O + NCc1cccc(N[C]=O)c1; 345
tert-butyl: CC(C)(C)CC(=O)Nc1cccc(CN)c1; [CH2]C(C)(C)C + NCc1cccc(N[C]=O)c1; 366
isopropyl: CC(C)CC(=O)Nc1cccc(CN)c1; [CH2]C(C)C + NCc1cccc(N[C]=O)c1; 368
acetoxy: CC(=O)OCC(=O)Nc1cccc(CN)c1; [CH2]OC(C)=O + NCc1cccc(N[C]=O)c1; 360
aminomethyl: NCCC(=O)Nc1cccc(CN)c1; [CH2]CN + NCc1cccc(N[C]=O)c1; 379
carbamoyl: NCc1cccc(NC(=O)CC(N)=O)c1; NCc1cccc(N[C]=O)c1 + [CH2]C(N)=O; 360
methylsulfonyl: CS(=O)(=O)CC(=O)Nc1cccc(CN)c1; [CH2]S(C)(=O)=O + NCc1cccc(N[C]=O)c1; 380
H: CC(=O)Nc1cccc(CN)c1; [CH3] + NCc1cccc(N[C]=O)c1; 367
cyclopropyl: NCc1cccc(NC(=O)CC2CC2)c1; NCc1cccc(N[C]=O)c1 + [CH2]C1CC1; 355

## Deprotonation enthalpy

substituent: molecule; product; deprotonation enthalpy (kJ/mol)
methyl: CCCC(C)CN; CCCC(C)C[NH-]; 1653
H: CCCCCN; CCCCC[NH-]; 1660
4-(trifluoromethyl)phenyl: CCCC(CN)c1ccc(C(F)(F)F)cc1; CCCC(C[NH-])c1ccc(C(F)(F)F)cc1; 1607
hydroxy: CCCC(O)CN; CCCC(O)C[NH-]; 1601
methylthio: CCCC(CN)SC; CCCC(C[NH-])SC; 1633
allyl: C=CCC(CN)CCC; C=CCC(C[NH-])CCC; 1642

## Loss of hydrogen from the alcohol

substituent: molecule; product; reaction enthalpy (kJ/mol)
nitro: O=[N+]([O-])CC(O)CBr; O=C(CBr)C[N+](=O)[O-] + [H][H]; 92
methylthio: CSCC(O)CBr; CSCC(=O)CBr + [H][H]; 74
isopropyl: CC(C)CC(O)CBr; CC(C)CC(=O)CBr + [H][H]; 69
dimethylphosphoryl: CP(C)(=O)CC(O)CBr; CP(C)(=O)CC(=O)CBr + [H][H]; 79
dimethoxyphosphoryl: COP(=O)(CC(O)CBr)OC; COP(=O)(CC(=O)CBr)OC + [H][H]; 73
fluoro: OC(CF)CBr; O=C(CF)CBr + [H][H]; 86
phenyl: OC(CBr)Cc1ccccc1; O=C(CBr)Cc1ccccc1 + [H][H]; 77
acetamido: CC(=O)NCC(O)CBr; CC(=O)NCC(=O)CBr + [H][H]; 88
benzyl: OC(CBr)CCc1ccccc1; O=C(CBr)CCc1ccccc1 + [H][H]; 75
ethyl: CCCC(O)CBr; CCCC(=O)CBr + [H][H]; 74
mercapto: OC(CS)CBr; O=C(CS)CBr + [H][H]; 79
tert-butyl: CC(C)(C)CC(O)CBr; CC(C)(C)CC(=O)CBr + [H][H]; 71